**Conformers (computed, gas phase, atoms numbered as in the SMILES, hydrogens last, machine-learned potential, ±0.004 eV)**

**CCC[C@H](O)C(=O)OC**

conformer	shape	ΔE (eV)
1	C1-C2-C3-C4 -176°; C2-C3-C4-O5 66°; C3-C4-O5-H18 -123°; C3-C4-C6-O7 120°; C4-C6-O8-C9 180°; hydrogen bond O5-H···O7 2.05 Å	0.000
2	C1-C2-C3-C4 179°; C2-C3-C4-O5 -59°; C3-C4-O5-H18 -119°; C3-C4-C6-O7 117°; C4-C6-O8-C9 179°; hydrogen bond O5-H···O7 2.04 Å	0.008
3	C1-C2-C3-C4 -61°; C2-C3-C4-O5 -55°; C3-C4-O5-H18 -123°; C3-C4-C6-O7 120°; C4-C6-O8-C9 -179°; hydrogen bond O5-H···O7 2.04 Å	0.022
4	C1-C2-C3-C4 174°; C2-C3-C4-O5 -167°; C3-C4-O5-H18 -105°; C3-C4-C6-O7 103°; C4-C6-O8-C9 178°; hydrogen bond O5-H···O7 2.07 Å	0.064
5	C1-C2-C3-C4 60°; C2-C3-C4-O5 -174°; C3-C4-O5-H18 -96°; C3-C4-C6-O7 95°; C4-C6-O8-C9 177°; hydrogen bond O5-H···O7 2.14 Å	0.074

**C=C[C@H](O)C(=O)OCNC(C)=O**

conformer	shape	ΔE (eV)
1	C1-C2-C3-O4 4°; C2-C3-O4-H17 -111°; C2-C3-C5-O6 114°; C3-C5-O7-C8 177°; C5-O7-C8-N9 -68°; hydrogen bond O4-H···O6 2.06 Å	0.000
2	C1-C2-C3-O4 -127°; C2-C3-O4-H17 -115°; C2-C3-C5-O6 113°; C3-C5-O7-C8 178°; C5-O7-C8-N9 69°; hydrogen bond O4-H···O6 2.05 Å	0.059
3	C1-C2-C3-O4 -132°; C2-C3-O4-H17 -109°; C2-C3-C5-O6 107°; C3-C5-O7-C8 177°; C5-O7-C8-N9 -68°; hydrogen bond O4-H···O6 2.07 Å	0.061
4	C1-C2-C3-O4 0°; C2-C3-O4-H17 -83°; C2-C3-C5-O6 -71°; C3-C5-O7-C8 -176°; C5-O7-C8-N9 69°	0.094
5	C1-C2-C3-O4 -128°; C2-C3-O4-H17 -77°; C2-C3-C5-O6 -98°; C3-C5-O7-C8 -179°; C5-O7-C8-N9 -69°	0.145